## Bond lengths and angles of CC(=O)N[C@@H](C)c1cnc(OC(=O)[C@@]23CC[C@@H]2CCNC3)o1, calculated (gas phase, atoms numbered as in the SMILES, hydrogens last)

| bond | length (Å) |
| --- | --- |
| C1-C2 | 1.508 |
| C2=O3 | 1.219 |
| C2-N4 | 1.359 |
| N4-C5 | 1.457 |
| C5-C6 | 1.522 |
| C5-C7 | 1.485 |
| C7:C8 | 1.351 |
| C8:N9 | 1.396 |
| N9:C10 | 1.281 |
| C10-O11 | 1.347 |
| O11-C12 | 1.388 |
| C12=O13 | 1.197 |
| C12-C14 | 1.488 |
| C14-C15 | 1.547 |
| C15-C16 | 1.548 |
| C16-C17 | 1.547 |
| C17-C18 | 1.518 |
| C18-C19 | 1.526 |
| C19-N20 | 1.460 |
| N20-C21 | 1.449 |
| C10:O22 | 1.342 |
| O22:C7 | 1.379 |
| C17-C14 | 1.548 |
| C21-C14 | 1.546 |

| angle | value (degrees) |
| --- | --- |
| C1-C2-O3 | 122.4 |
| C1-C2-N4 | 115.8 |
| O3-C2-N4 | 121.9 |
| C2-N4-C5 | 120.8 |
| N4-C5-C6 | 111.8 |
| N4-C5-C7 | 108.7 |
| C6-C5-C7 | 111.2 |
| C5-C7-C8 | 135.3 |
| C5-C7-O22 | 117.4 |
| C8-C7-O22 | 107.2 |
| C7-C8-N9 | 109.8 |
| C8-N9-C10 | 102.9 |
| N9-C10-O11 | 127.0 |
| N9-C10-O22 | 116.5 |